## Enthalpies of isomers (computed, gas phase, 298.15 K)

### C8H11F2NO (±0.9 kJ/mol)

| isomer | ΔH relative to the lowest isomer listed (kJ/mol) |
| --- | --- |
| C#CCC/N=C(/CC(F)F)OC | 20 |
| C#CCC/N=C(\CC(F)F)OC | 0 |

### C6H10ClF3N2O (±2 kJ/mol)

| isomer | ΔH relative to the lowest isomer listed (kJ/mol) |
| --- | --- |
| ON[C@]1(C(F)(F)F)CC[C@@H](Cl)CN1 | 116 |
| CN[C@H]1N[C@@H](OC(F)(F)F)C[C@@H]1Cl | 0 |

### C6H11F2P (±0.8 kJ/mol)

| isomer | ΔH relative to the lowest isomer listed (kJ/mol) |
| --- | --- |
| CP(C)[C@H]1C[C@@H]1C(F)F | 0 |
| CP(C)[C@H]1C[C@H]1C(F)F | 2 |

### C8H11ClO3 (±0.9 kJ/mol)

| isomer | ΔH relative to the lowest isomer listed (kJ/mol) |
| --- | --- |
| COC(=O)[C@H]1C[C@@H](Cl)CCC1=O | 5 |
| COC(=O)[C@H]1C[C@H](Cl)CCC1=O | 0 |

### C7H14O4 (±2 kJ/mol)

| isomer | ΔH relative to the lowest isomer listed (kJ/mol) |
| --- | --- |
| C[C@H](CCCO)OC(=O)CO | 21 |
| COCC[C@H](COC)C(=O)O | 81 |
| COC[C@H](CCCO)C(=O)O | 46 |
| C[C@H](CCO)OC(=O)CCO | 16 |
| COOCC(=O)OCC(C)C | 295 |
| COCCOC(=O)CCOC | 122 |
| O=C(O)[C@H](CCO)CCCO | 0 |
| COCC[C@H](CCO)C(=O)O | 40 |

### C10H16S2 (±0.9 kJ/mol)

| isomer | ΔH relative to the lowest isomer listed (kJ/mol) |
| --- | --- |
| C=C[C@H]1CSC[C@H]2CCSC[C@H]21 | 9 |
| C=C[C@H]1CSC[C@H]2CCSC[C@@H]21 | 3 |
| C=C[C@H]1CSC[C@@H]2CCSC[C@H]21 | 1 |
| C=C[C@H]1CSC[C@@H]2CCSC[C@@H]21 | 0 |